**Calculated reaction thermochemistry (isolated molecules, 298.15 K, ±0.03 eV)**

reaction                                                                                  type                                        ΔH (eV)  Gibbs energy of reaction (eV)
CC(C)OC(=O)CC=O + methanol (CO) → COC(O)CC(=O)OC(C)C                                      addition of methanol to the carbonyl group  -0.690   -0.086
CC(C)OC(=O)CC=O + water (O) → CC(C)OC(=O)CC(O)O                                           hydration of the carbonyl group             -0.489   0.053
CC(C)OC(=O)CCC#N + water (O) → 2-propanol (CC(C)O) + N#CCCC(=O)O                          hydrolysis of the C(=O)-O bond              0.217    0.147
CC(C)OC(=O)CCC#N + chlorine (ClCl) → CC(C)OC(=O)CC(Cl)C#N + hydrogen chloride (Cl)        chlorination of a saturated carbon          -1.000   -0.955
CC(C)OC(=O)CCC(=O)O + water (O) → 2-propanol (CC(C)O) + O=C(O)CCC(=O)O                    hydrolysis of the C(=O)-O bond              0.211    0.147
CC(C)OC(=O)CCC(=O)O + chlorine (ClCl) → CC(C)OC(=O)CC(Cl)C(=O)O + hydrogen chloride (Cl)  chlorination of a saturated carbon          -1.033   -1.010